Computed tautomers (isolated molecules, 298.15 K, ±0.4 kcal/mol):

tautomer A: tautomer B; ΔH (A to B) (kcal/mol); ΔG (A to B) (kcal/mol); B at equilibrium (%)
CCc1cc(F)n[nH]1: CCc1cc(F)[nH]n1; 3.1; 3.1; <1
CC(=O)OC=CCO: C=C(O)OC=CCO; 26.8; 27.3; <1
NC(O)C(=O)OCF: NC(=O)C(O)OCF; -6.4; -6.2; >99
NC(O)C(=O)OCF: NC(O)=C(O)OCF; 22.0; 22.0; <1
NC(O)C(=O)OCF: N=C(O)C(O)OCF; 7.0; 7.5; <1
CSc1cccc(N)n1: CSc1cccc(=N)[nH]1; 17.0; 16.8; <1
C=CC(O)C(=O)O: C=CC(O)=C(O)O; 19.1; 18.8; <1
C=CC(O)C(=O)O: C=CC(=O)C(O)O; 13.0; 12.8; <1
CSC=CC(C=O)CF: CSC=CC(=CO)CF; 2.9; 3.7; <1
CCC=CC=CN: CCC=CCC=N; 3.2; 2.9; <1
C=C(O)C=COC(C)=O: CC(=O)C=COC(C)=O; -10.9; -11.3; >99
C=C(O)C=COC(C)=O: C=C(O)OC=CC(C)=O; 15.1; 15.0; <1
C=C(O)C=COC(C)=O: C=C(O)C=COC(=C)O; 26.7; 27.4; <1
CCCCOC(C)=O: C=C(O)OCCCC; 25.6; 26.2; <1
Oc1ccns1: O=C1CC=NS1; 0.2; -0.1; 53
Oc1ccns1: O=c1cc[nH]s1; -0.6; -0.7; 76
CSCNC(=O)OCO: CSCN=C(O)OCO; 17.6; 18.2; <1
C=C(O)CC#N: CC(=O)CC#N; -10.4; -11.1; >99
C=C(O)CC#N: CC(O)=CC#N; -7.7; -7.7; >99